Computed enthalpies of homolysis (isolated molecules, 298.15 K, ±2 kJ/mol):

O=c1cc(Cc2ccccc2)[nH]c(=O)[nH]1:

bond: radicals formed; enthalpy of homolysis (kJ/mol)
N-H: O=C1C=C(Cc2ccccc2)NC(=O)[N]1 + [H]; 509.3
C-H: O=c1[c]c(Cc2ccccc2)[nH]c(=O)[nH]1 + [H]; 499.6
C-H: O=c1cc(Cc2cc[c]cc2)[nH]c(=O)[nH]1 + [H]; 473.8
C-H: O=c1cc(Cc2c[c]ccc2)[nH]c(=O)[nH]1 + [H]; 472.7
C-H: O=c1cc(Cc2[c]cccc2)[nH]c(=O)[nH]1 + [H]; 471.4
N-H: O=C1C=C(Cc2ccccc2)[N]C(=O)N1 + [H]; 423.5
C-C: O=c1c[c][nH]c(=O)[nH]1 + [CH2]c1ccccc1; 397.8
C-C: [CH2]c1cc(=O)[nH]c(=O)[nH]1 + [c]1ccccc1; 385.3
C-H: O=c1cc([CH]c2ccccc2)[nH]c(=O)[nH]1 + [H]; 351.2

O=c1cc(F)[nH]c(=O)[nH]1:

C-F: O=c1c[c][nH]c(=O)[nH]1 + [F]; 529.9
N-H: O=C1C=C(F)NC(=O)[N]1 + [H]; 514.9
C-H: O=c1[c]c(F)[nH]c(=O)[nH]1 + [H]; 510.6
N-H: O=C1C=C(F)[N]C(=O)N1 + [H]; 403.5

O=c1cc(O)[nH]c(=O)[nH]1:

N-H: O=C1C=C(O)NC(=O)[N]1 + [H]; 510.3
C-H: O=c1[c]c(O)[nH]c(=O)[nH]1 + [H]; 504.3
C-O: O=c1c[c][nH]c(=O)[nH]1 + [OH]; 486.1
N-H: O=C1C=C(O)[N]C(=O)N1 + [H]; 393.7
O-H: [O]c1cc(=O)[nH]c(=O)[nH]1 + [H]; 345.2

O=c1cc([N+](=O)[O-])[nH]c(=O)[nH]1:

N-H: O=C1C=C([N+](=O)[O-])NC(=O)[N]1 + [H]; 517.5
C-H: O=c1[c]c([N+](=O)[O-])[nH]c(=O)[nH]1 + [H]; 510.6
N-H: O=C1C=C([N+](=O)[O-])[N]C(=O)N1 + [H]; 430.7
C-N: O=c1c[c][nH]c(=O)[nH]1 + O=[N+][O-]; 285.3

C#CCc1cc[nH]c(=O)c1:

C-H: [C]#CCc1cc[nH]c(=O)c1 + [H]; 559.6
C-H: C#CCc1[c]c[nH]c(=O)c1 + [H]; 488.6
C-H: C#CCc1[c]c(=O)[nH]cc1 + [H]; 486.8
C-H: C#CCc1c[c][nH]c(=O)c1 + [H]; 473.6
C-C: [C]#C + [CH2]c1cc[nH]c(=O)c1; 471.0
N-H: C#CCC1=CC(=O)[N]C=C1 + [H]; 404.9
C-C: C#C[CH2] + O=c1c[c]cc[nH]1; 378.1
C-H: C#C[CH]c1cc[nH]c(=O)c1 + [H]; 335.2

C#Cc1cc[nH]c(=O)c1:

C-C: [C]#C + O=c1c[c]cc[nH]1; 573.9
C-H: [C]#Cc1cc[nH]c(=O)c1 + [H]; 557.5
C-H: C#Cc1[c]c[nH]c(=O)c1 + [H]; 493.6
C-H: C#Cc1[c]c(=O)[nH]cc1 + [H]; 490.6
C-H: C#Cc1c[c][nH]c(=O)c1 + [H]; 475.2
N-H: C#CC1=CC(=O)[N]C=C1 + [H]; 405.4

C=C(C)c1cc[nH]c(=O)c1:

C-H: C=C(C)c1[c]c[nH]c(=O)c1 + [H]; 482.1
C-H: C=C(C)c1[c]c(=O)[nH]cc1 + [H]; 481.4
C-H: C=C(C)c1c[c][nH]c(=O)c1 + [H]; 473.8
C-H: [CH]=C(C)c1cc[nH]c(=O)c1 + [H]; 469.4
C-C: C=[C]C + O=c1c[c]cc[nH]1; 469.0
N-H: C=C(C)C1=CC(=O)[N]C=C1 + [H]; 404.4
C-C: C=[C]c1cc[nH]c(=O)c1 + [CH3]; 392.6
C-H: [CH2]C(=C)c1cc[nH]c(=O)c1 + [H]; 372.6

C=CCc1cc[nH]c(=O)c1:

C-H: C=CCc1[c]c[nH]c(=O)c1 + [H]; 490.0
C-H: C=CCc1[c]c(=O)[nH]cc1 + [H]; 485.0
C-H: C=CCc1c[c][nH]c(=O)c1 + [H]; 473.0
C-H: [CH]=CCc1cc[nH]c(=O)c1 + [H]; 465.7
C-H: C=[C]Cc1cc[nH]c(=O)c1 + [H]; 453.3
N-H: C=CCC1=CC(=O)[N]C=C1 + [H]; 404.3
C-C: [CH]=C + [CH2]c1cc[nH]c(=O)c1; 372.3
C-C: [CH2]C=C + O=c1c[c]cc[nH]1; 367.1
C-H: C=C[CH]c1cc[nH]c(=O)c1 + [H]; 345.6